**Calculated conformers (isolated molecules, atoms numbered as in the SMILES, hydrogens last, from a machine-learned potential, ±0.4 kJ/mol)**

**C=CCc1cc(-c2ccncc2)n[nH]1**

conformer: shape | ΔE (kJ/mol)
1: C1-C2-C3-C4 -115°; C2-C3-C4-C5 -141°; C5-C6-C7-C8 3° | 0.0
2: C1-C2-C3-C4 4°; C2-C3-C4-C5 -105°; C5-C6-C7-C8 3° | 2.3
3: C1-C2-C3-C4 -117°; C2-C3-C4-C5 39°; C5-C6-C7-C8 -170° | 4.1

**COC(=O)c1cc(C=O)c2cc(N)nc([C@H](C)NO)c2c1C**

1: C1-O2-C3-O4 2°; O2-C3-C5-C6 -153°; C6-C7-C8-O9 -177°; C11-C12-N13-H29 -167°; N14-C15-C16-C17 50° | 0.0
2: C1-O2-C3-O4 1°; O2-C3-C5-C6 21°; C6-C7-C8-O9 -178°; C11-C12-N13-H29 19°; N14-C15-C16-C17 42° | 9.1
3: C1-O2-C3-O4 -2°; O2-C3-C5-C6 145°; C6-C7-C8-O9 178°; C11-C12-N13-H29 166°; N14-C15-C16-C17 8° | 10.5
4: C1-O2-C3-O4 -2°; O2-C3-C5-C6 -28°; C6-C7-C8-O9 -3°; C11-C12-N13-H29 167°; N14-C15-C16-C17 7° | 19.4